**Calculated enthalpies of homolysis (gas phase, 298.15 K, ±0.5 kcal/mol)**

C[Si](C)(C)COC(=O)OCC(F)(F)F:

bond	radicals formed	enthalpy of homolysis (kcal/mol)
C-O	[CH2][Si](C)(C)C + [O]C(=O)OCC(F)(F)F	86.2
C-O	C[Si](C)(C)COC([O])=O + [CH2]C(F)(F)F	87.1
C-Si	C[Si](C)C + [CH2]OC(=O)OCC(F)(F)F	88.5
C-Si	[CH3] + C[Si](C)COC(=O)OCC(F)(F)F	92.9
C-O	C[Si](C)(C)C[O] + O=[C]OCC(F)(F)F	94.6
C-H	C[Si](C)(C)[CH]OC(=O)OCC(F)(F)F + [H]	94.6
C-C	[CH2]OC(=O)OC[Si](C)(C)C + F[C](F)F	96.4
C-H	C[Si](C)(C)COC(=O)O[CH]C(F)(F)F + [H]	100.0
C-H	[CH2][Si](C)(C)COC(=O)OCC(F)(F)F + [H]	101.2
C-O	C[Si](C)(C)CO[C]=O + [O]CC(F)(F)F	101.4
C-F	C[Si](C)(C)COC(=O)OC[C](F)F + [F]	127.0

CC(C)CC=CCCl:

bond	radicals formed	enthalpy of homolysis (kcal/mol)
C-Cl	[CH2]C=CCC(C)C + [Cl]	69.9
C-C	C[CH]C + [CH2]C=CCCl	73.5
C-H	CC(C)CC=C[CH]Cl + [H]	84.6
C-H	CC(C)[CH]C=CCCl + [H]	85.6
C-C	[CH3] + C[CH]CC=CCCl	88.9
C-H	C[C](C)CC=CCCl + [H]	97.3
C-C	[CH]=CCC(C)C + [CH2]Cl	99.9
C-H	[CH2]C(C)CC=CCCl + [H]	101.8
C-C	[CH2]C(C)C + [CH]=CCCl	102.3
C-H	CC(C)C[C]=CCCl + [H]	108.4
C-H	CC(C)CC=[C]CCl + [H]	108.8